Computed conformers (isolated molecules, atoms numbered as in the SMILES, hydrogens last, ±0.4 kJ/mol)

NCC[C@@H](CC=O)c1ccc([N+](=O)[O-])cc1:

| conformer | shape | ΔE (kJ/mol) |
| --- | --- | --- |
| 1 | H17-N1-C2-C3 172°; N1-C2-C3-C4 -59°; C2-C3-C4-C5 178°; C3-C4-C5-C6 -168°; C4-C5-C6-O7 8° | 0.0 |
| 2 | H17-N1-C2-C3 -72°; N1-C2-C3-C4 -75°; C2-C3-C4-C5 59°; C3-C4-C5-C6 -79°; C4-C5-C6-O7 -28° | 1.0 |
| 3 | H17-N1-C2-C3 174°; N1-C2-C3-C4 -60°; C2-C3-C4-C5 175°; C3-C4-C5-C6 -68°; C4-C5-C6-O7 120° | 1.8 |
| 4 | H17-N1-C2-C3 -61°; N1-C2-C3-C4 -178°; C2-C3-C4-C5 176°; C3-C4-C5-C6 -165°; C4-C5-C6-O7 9° | 4.4 |
| 5 | H17-N1-C2-C3 64°; N1-C2-C3-C4 52°; C2-C3-C4-C5 60°; C3-C4-C5-C6 -171°; C4-C5-C6-O7 8° | 4.4 |

NCC[C@@H](N)CC=O:

| conformer | shape | ΔE (kJ/mol) |
| --- | --- | --- |
| 1 | H9-N1-C2-C3 -177°; N1-C2-C3-C4 -53°; C2-C3-C4-N5 -175°; C3-C4-N5-H16 -51°; C3-C4-C6-C7 180°; hydrogen bond N5-H···O8 2.30 Å | 0.0 |
| 2 | H9-N1-C2-C3 70°; N1-C2-C3-C4 66°; C2-C3-C4-N5 -67°; C3-C4-N5-H16 -170°; C3-C4-C6-C7 170°; hydrogen bond N1-H···N5 2.29 Å | 1.5 |
| 3 | H9-N1-C2-C3 -64°; N1-C2-C3-C4 -66°; C2-C3-C4-N5 74°; C3-C4-N5-H16 -56°; C3-C4-C6-C7 71°; hydrogen bond N5-H···N1 2.19 Å | 2.3 |
| 4 | H9-N1-C2-C3 -166°; N1-C2-C3-C4 -65°; C2-C3-C4-N5 179°; C3-C4-N5-H16 -171°; C3-C4-C6-C7 87°; hydrogen bond N1-H···O8 2.21 Å | 2.8 |
| 5 | H9-N1-C2-C3 -62°; N1-C2-C3-C4 -52°; C2-C3-C4-N5 178°; C3-C4-N5-H16 66°; C3-C4-C6-C7 176° | 5.1 |

Nc1ccc([C@@H](CC=O)CCC(=O)O)cc1:

| conformer | shape | ΔE (kJ/mol) |
| --- | --- | --- |
| 1 | H17-N1-C2-C3 -156°; C4-C5-C6-C7 121°; C5-C6-C7-C8 -172°; C6-C7-C8-O9 -126°; C5-C6-C10-C11 59° | 0.0 |
| 2 | H17-N1-C2-C3 157°; C4-C5-C6-C7 -61°; C5-C6-C7-C8 -163°; C6-C7-C8-O9 6°; C5-C6-C10-C11 63° | 0.5 |
| 3 | H17-N1-C2-C3 157°; C4-C5-C6-C7 -68°; C5-C6-C7-C8 -71°; C6-C7-C8-O9 -13°; C5-C6-C10-C11 58° | 0.7 |
| 4 | H17-N1-C2-C3 -157°; C4-C5-C6-C7 -54°; C5-C6-C7-C8 -163°; C6-C7-C8-O9 4°; C5-C6-C10-C11 64° | 1.3 |
| 5 | H17-N1-C2-C3 155°; C4-C5-C6-C7 117°; C5-C6-C7-C8 -156°; C6-C7-C8-O9 10°; C5-C6-C10-C11 167° | 3.0 |